# Isomers (calculated, isolated molecules, 298.15 K)

## C13H13NO5S (±0.9 kcal/mol)

{"isomer": "COc1cnccc1C(=O)Cc1coc(S(C)(=O)=O)c1", "delta_h_relative_to_the_lowest_isomer_listed_kcal_per_mol": 2.7}
{"isomer": "O=C(Oc1cncs1)[C@@H]1COCC[C@H]1Oc1ccoc1", "delta_h_relative_to_the_lowest_isomer_listed_kcal_per_mol": 0.0}

## C10H8N2O5 (±0.3 kcal/mol)

{"isomer": "O=C[C@@H](/C=C\\[N+](=O)[O-])c1ccc([N+](=O)[O-])cc1", "delta_h_relative_to_the_lowest_isomer_listed_kcal_per_mol": 0.0}
{"isomer": "O=C[C@@H](/C=C/[N+](=O)[O-])c1ccc([N+](=O)[O-])cc1", "delta_h_relative_to_the_lowest_isomer_listed_kcal_per_mol": 0.0}

## C7H14O2Si (±0.5 kcal/mol)

{"isomer": "C=C[C@@H]([SiH3])OC/C=C/CO", "delta_h_relative_to_the_lowest_isomer_listed_kcal_per_mol": 88.1}
{"isomer": "C=C(CCO)CO/C=C/[SiH3]", "delta_h_relative_to_the_lowest_isomer_listed_kcal_per_mol": 75.9}
{"isomer": "C[Si](C)(C)[C@@H]1O[C@H]1[C@@H]1CO1", "delta_h_relative_to_the_lowest_isomer_listed_kcal_per_mol": 67.4}
{"isomer": "CC(=O)O[C@@H]([SiH3])CC1CC1", "delta_h_relative_to_the_lowest_isomer_listed_kcal_per_mol": 54.9}
{"isomer": "C=CCC[C@@H]([SiH3])OC(C)=O", "delta_h_relative_to_the_lowest_isomer_listed_kcal_per_mol": 48.7}
{"isomer": "C=C[C@@H](CC)OC(=O)C[SiH3]", "delta_h_relative_to_the_lowest_isomer_listed_kcal_per_mol": 42.7}
{"isomer": "C[Si](C)(C)CC(=O)[C@@H]1CO1", "delta_h_relative_to_the_lowest_isomer_listed_kcal_per_mol": 35.4}
{"isomer": "COC(=O)[C@@H]1CC[C@@H]([SiH3])C1", "delta_h_relative_to_the_lowest_isomer_listed_kcal_per_mol": 34.1}
{"isomer": "O=C(O)[C@H]1CC[C@H]([SiH3])CC1", "delta_h_relative_to_the_lowest_isomer_listed_kcal_per_mol": 19.1}
{"isomer": "CC(=O)CC(=O)[Si](C)(C)C", "delta_h_relative_to_the_lowest_isomer_listed_kcal_per_mol": 17.1}
{"isomer": "C[Si](C)(C)[C@@H]1COC(=O)C1", "delta_h_relative_to_the_lowest_isomer_listed_kcal_per_mol": 2.6}
{"isomer": "C[Si](C)(C)[C@@H]1CCOC1=O", "delta_h_relative_to_the_lowest_isomer_listed_kcal_per_mol": 0.0}

## C13H22N8 (±0.9 kcal/mol)

{"isomer": "CNCC(C)(C)c1c(NN)cc(N)cc1Nc1ncn[nH]1", "delta_h_relative_to_the_lowest_isomer_listed_kcal_per_mol": 47.6}
{"isomer": "CN(C)c1cc(CCCc2ncn[nH]2)nc(NCCN)n1", "delta_h_relative_to_the_lowest_isomer_listed_kcal_per_mol": 0.0}